## Enthalpies of isomers, computed (isolated molecules, 298.15 K)

### C9H11F3O2 (±3 kJ/mol)

| isomer | ΔH relative to the lowest isomer listed (kJ/mol) |
| --- | --- |
| C=CO[C@@H](/C=C\OC(F)(F)F)C1CC1 | 277 |
| C=CC(C=C)OC/C=C\OC(F)(F)F | 273 |
| C=C[C@@H](O/C=C\OC(F)(F)F)C(=C)C | 259 |
| COC/C=C/C=C/C=C\OC(F)(F)F | 238 |
| C=C[C@@H](O/C=C/C(=C)C)OC(F)(F)F | 219 |
| O=C(/C=C/C1CCC1)COC(F)(F)F | 184 |
| CC(=O)C[C@@H]1C[C@H]1/C=C\OC(F)(F)F | 176 |
| C=C[C@@H](OC(=O)CC(F)(F)F)C1CC1 | 148 |
| C=C/C=C(\OC(F)(F)F)C(=O)C(C)C | 138 |
| O=C1[C@@H](OC(F)(F)F)CC[C@@H]1C1CC1 | 134 |
| C=CC[C@@H]1CC[C@@H](OC(F)(F)F)C1=O | 105 |
| CC(=O)[C@@H]1C[C@@H](C(F)(F)F)CCC1=O | 0 |

### C4H11O2PS (±1.5 kJ/mol)

| isomer | ΔH relative to the lowest isomer listed (kJ/mol) |
| --- | --- |
| COCC[P@@H][S@@](C)=O | 210 |
| CP(C)CS(C)(=O)=O | 88 |
| CP(C)C(O)(O)CS | 62 |
| CP(C)CC(O)(O)S | 52 |
| C[S@@](=O)CP(C)(C)=O | 0 |

### C8H9NO3 (±0.9 kJ/mol)

| isomer | ΔH relative to the lowest isomer listed (kJ/mol) |
| --- | --- |
| C=CC[C@@H]1C(=O)NC(=O)[C@@H]1C=O | 10 |
| C=CC[C@@H]1C(=O)NC(=O)[C@H]1C=O | 0 |

### C13H20F2N6O2 (±1.4 kJ/mol)

| isomer | ΔH relative to the lowest isomer listed (kJ/mol) |
| --- | --- |
| CC(=O)[C@@]1(NN)CC[C@H](/C(=N/C(F)(F)c2ncon2)N(C)C)C1 | 27 |
| CC(=O)[C@@]1(NN)CC[C@@H](/C(=N/C(F)(F)c2ncon2)N(C)C)C1 | 11 |
| CC(=O)[C@@]1(NN)CC[C@@H](/C(=N\C(F)(F)c2ncon2)N(C)C)C1 | 6 |
| CC(=O)[C@@]1(NN)CC[C@H](/C(=N\C(F)(F)c2ncon2)N(C)C)C1 | 0 |